## Conformers (computed, isolated molecules, atoms numbered as in the SMILES, hydrogens last, machine-learned potential, ±0.1 kcal/mol)

### COC(=O)C/N=C(/COC(F)(F)F)OC

conformer,shape,energy above the lowest (kcal/mol)
1,C1-O2-C3-O4 0°; O2-C3-C5-N6 170°; C3-C5-N6-C7 68°; N6-C7-C8-O9 -134°; C7-C8-O9-C10 78°,0.00
2,C1-O2-C3-O4 -1°; O2-C3-C5-N6 -17°; C3-C5-N6-C7 -66°; N6-C7-C8-O9 -117°; C7-C8-O9-C10 -171°,2.15

### Clc1ccc([C@H]2CC[C@H]2c2ccco2)cc1

conformer,shape,energy above the lowest (kcal/mol)
1,C4-C5-C6-C7 -35°; C8-C9-C10-C11 -156°,0.00
2,C4-C5-C6-C7 174°; C8-C9-C10-C11 13°,0.02
3,C4-C5-C6-C7 -160°; C8-C9-C10-C11 -136°,0.17
4,C4-C5-C6-C7 -8°; C8-C9-C10-C11 -149°,0.34

### O=C(O)/C(=C(/O)OC(F)(F)F)c1ncc[nH]1

conformer,shape,energy above the lowest (kcal/mol)
1,O1-C2-O3-H17 0°; O1-C2-C4-C5 -180°; C4-C5-O6-H18 0°; C4-C5-O7-C8 -180°; C5-O7-C8-F9 62°; hydrogen bond O6-H···N13 1.47 Å; hydrogen bond N16-H···O1 2.00 Å,0.00
2,O1-C2-O3-H17 0°; O1-C2-C4-C5 -1°; C4-C5-O6-H18 0°; C4-C5-O7-C8 -176°; C5-O7-C8-F9 -63°; hydrogen bond O6-H···N13 1.47 Å,3.53

### NS(=O)(=O)[C@H]1C[C@H]2[C@H](CC[C@H]2Cl)C[C@H]1B(O)O

conformer,shape,energy above the lowest (kcal/mol)
1,H18-N1-S2-O3 -12°; N1-S2-C5-C6 79°; C13-C14-B15-O16 -154°; C14-B15-O16-H33 -8°; C14-B15-O17-H34 -178°; hydrogen bond O16-H···O3 2.17 Å,0.00
2,H18-N1-S2-O3 -11°; N1-S2-C5-C6 77°; C13-C14-B15-O16 -156°; C14-B15-O16-H33 -8°; C14-B15-O17-H34 -177°; S2 on C5 equatorial; C11 on C7 axial; C9 on C8 equatorial; B15 on C14 axial; hydrogen bond O16-H···O3 2.11 Å,0.32
3,H18-N1-S2-O3 177°; N1-S2-C5-C6 81°; C13-C14-B15-O16 -156°; C14-B15-O16-H33 -8°; C14-B15-O17-H34 -178°; S2 on C5 equatorial; C11 on C7 axial; C9 on C8 equatorial; B15 on C14 axial; hydrogen bond O16-H···O3 2.12 Å,0.81
4,H18-N1-S2-O3 17°; N1-S2-C5-C6 168°; C13-C14-B15-O16 -108°; C14-B15-O16-H33 -8°; C14-B15-O17-H34 179°; S2 on C5 equatorial; C11 on C7 axial; C9 on C8 equatorial; B15 on C14 axial,2.48
5,H18-N1-S2-O3 -47°; N1-S2-C5-C6 -174°; C13-C14-B15-O16 -128°; C14-B15-O16-H33 -177°; C14-B15-O17-H34 10°; S2 on C5 equatorial; C11 on C7 axial; C9 on C8 equatorial; B15 on C14 axial; hydrogen bond N1-H···O16 2.24 Å,3.20

### NS(=O)(=O)[C@H]1C[C@H]2[C@H](CC[C@@H]2Cl)C[C@@H]1B(O)O

conformer,shape,energy above the lowest (kcal/mol)
1,H18-N1-S2-O3 13°; N1-S2-C5-C6 -71°; C13-C14-B15-O16 125°; C14-B15-O16-H33 178°; C14-B15-O17-H34 -175°; S2 on C5 equatorial; C11 on C7 axial; C9 on C8 equatorial; B15 on C14 equatorial,0.00
2,H18-N1-S2-O3 -128°; N1-S2-C5-C6 66°; C13-C14-B15-O16 100°; C14-B15-O16-H33 -177°; C14-B15-O17-H34 -17°; S2 on C5 equatorial; C11 on C7 axial; C9 on C8 equatorial; B15 on C14 equatorial,0.40
3,H18-N1-S2-O3 178°; N1-S2-C5-C6 -77°; C13-C14-B15-O16 132°; C14-B15-O16-H33 175°; C14-B15-O17-H34 -175°; S2 on C5 equatorial; C11 on C7 axial; C9 on C8 equatorial; B15 on C14 equatorial,0.53
4,H18-N1-S2-O3 177°; N1-S2-C5-C6 -54°; C13-C14-B15-O16 -66°; C14-B15-O16-H33 -180°; C14-B15-O17-H34 13°; S2 on C5 equatorial; C11 on C7 axial; C9 on C8 equatorial; B15 on C14 equatorial,1.05
5,H18-N1-S2-O3 -49°; N1-S2-C5-C6 69°; C13-C14-B15-O16 107°; C14-B15-O16-H33 -179°; C14-B15-O17-H34 -178°; S2 on C5 equatorial; C11 on C7 axial; C9 on C8 equatorial; B15 on C14 equatorial,1.32

### NS(=O)(=O)[C@H]1C[C@H]2[C@@H](CC[C@H]2Cl)C[C@@H]1B(O)O

conformer,shape,energy above the lowest (kcal/mol)
1,H18-N1-S2-O3 133°; N1-S2-C5-C6 171°; C13-C14-B15-O16 35°; C14-B15-O16-H33 178°; C14-B15-O17-H34 -178°; S2 on C5 axial; C11 on C7 equatorial; C9 on C8 equatorial; B15 on C14 axial,0.00
2,H18-N1-S2-O3 177°; N1-S2-C5-C6 64°; C13-C14-B15-O16 35°; C14-B15-O16-H33 177°; C14-B15-O17-H34 -177°; S2 on C5 axial; C11 on C7 equatorial; C9 on C8 equatorial; B15 on C14 axial,1.25
3,H18-N1-S2-O3 -122°; N1-S2-C5-C6 -65°; C13-C14-B15-O16 -145°; C14-B15-O16-H33 -177°; C14-B15-O17-H34 178°; S2 on C5 axial; C11 on C7 equatorial; C9 on C8 equatorial; B15 on C14 axial,1.97
4,H18-N1-S2-O3 179°; N1-S2-C5-C6 -74°; C13-C14-B15-O16 -40°; C14-B15-O16-H33 -173°; C14-B15-O17-H34 175°; hydrogen bond N1-H···O17 2.21 Å,3.80
5,H18-N1-S2-O3 -40°; N1-S2-C5-C6 131°; C13-C14-B15-O16 -84°; C14-B15-O16-H33 175°; C14-B15-O17-H34 12°; hydrogen bond N1-H···O16 2.24 Å,4.09